Effects of one substituent, computed (gas phase, 298.15 K, ±0.5 kcal/mol)

**Bond dissociation enthalpy**

substituent	molecule	product	bond dissociation enthalpy (kcal/mol)
H	CC(=O)OCCO	CC(=O)OCC[O] + [H]	106.7
acetoxy	CC(=O)OCC(O)OC(C)=O	CC(=O)OCC([O])OC(C)=O + [H]	107.2
4-chlorophenyl	CC(=O)OCC(O)c1ccc(Cl)cc1	CC(=O)OCC([O])c1ccc(Cl)cc1 + [H]	107.3
4-pyridyl	CC(=O)OCC(O)c1ccncc1	CC(=O)OCC([O])c1ccncc1 + [H]	107.6
methoxy	COC(O)COC(C)=O	COC([O])COC(C)=O + [H]	107.7
hydroxy	CC(=O)OCC(O)O	CC(=O)OCC([O])O + [H]	107.8
amino	CC(=O)OCC(N)O	CC(=O)OCC(N)[O] + [H]	108.1
2-hydroxyethyl	CC(=O)OCC(O)CCO	CC(=O)OCC([O])CCO + [H]	108.6
propargyl	C#CCC(O)COC(C)=O	C#CCC([O])COC(C)=O + [H]	109.1
chloromethyl	CC(=O)OCC(O)CCl	CC(=O)OCC([O])CCl + [H]	109.5
cyano	CC(=O)OCC(O)C#N	CC(=O)OCC([O])C#N + [H]	109.7

**Deprotonation enthalpy**

substituent	molecule	product	deprotonation enthalpy (kcal/mol)
nitro	CC(=O)Oc1ccc([N+](=O)[O-])[nH]1	CC(=O)Oc1ccc([N+](=O)[O-])[n-]1	326.3
methylsulfonyl	CC(=O)Oc1ccc(S(C)(=O)=O)[nH]1	CC(=O)Oc1ccc(S(C)(=O)=O)[n-]1	327.5
trifluoromethyl	CC(=O)Oc1ccc(C(F)(F)F)[nH]1	CC(=O)Oc1ccc(C(F)(F)F)[n-]1	331.9
acetyl	CC(=O)Oc1ccc(C(C)=O)[nH]1	CC(=O)Oc1ccc(C(C)=O)[n-]1	335.4
fluoro	CC(=O)Oc1ccc(F)[nH]1	CC(=O)Oc1ccc(F)[n-]1	335.9
formyl	CC(=O)Oc1ccc(C=O)[nH]1	CC(=O)Oc1ccc(C=O)[n-]1	337.4
acetoxy	CC(=O)Oc1ccc(OC(C)=O)[nH]1	CC(=O)Oc1ccc(OC(C)=O)[n-]1	337.5
methoxycarbonyl	COC(=O)c1ccc(OC(C)=O)[nH]1	COC(=O)c1ccc(OC(C)=O)[n-]1	337.6
acetamido	CC(=O)Nc1ccc(OC(C)=O)[nH]1	CC(=O)Nc1ccc(OC(C)=O)[n-]1	339.1
mercapto	CC(=O)Oc1ccc(S)[nH]1	CC(=O)Oc1ccc(S)[n-]1	339.1
hydroxymethyl	CC(=O)Oc1ccc(CO)[nH]1	CC(=O)Oc1ccc(CO)[n-]1	339.6
vinyl	C=Cc1ccc(OC(C)=O)[nH]1	C=Cc1ccc(OC(C)=O)[n-]1	341.7
methoxy	COc1ccc(OC(C)=O)[nH]1	COc1ccc(OC(C)=O)[n-]1	343.0
dimethylamino	CC(=O)Oc1ccc(N(C)C)[nH]1	CC(=O)Oc1ccc(N(C)C)[n-]1	343.1
tert-butyl	CC(=O)Oc1ccc(C(C)(C)C)[nH]1	CC(=O)Oc1ccc(C(C)(C)C)[n-]1	343.6
hydroxy	CC(=O)Oc1ccc(O)[nH]1	CC(=O)Oc1ccc(O)[n-]1	344.1
isopropyl	CC(=O)Oc1ccc(C(C)C)[nH]1	CC(=O)Oc1ccc(C(C)C)[n-]1	344.2
amino	CC(=O)Oc1ccc(N)[nH]1	CC(=O)Oc1ccc(N)[n-]1	344.4
ethyl	CCc1ccc(OC(C)=O)[nH]1	CCc1ccc(OC(C)=O)[n-]1	345.1
H	CC(=O)Oc1ccc[nH]1	CC(=O)Oc1ccc[n-]1	345.7

**Proton affinity**

substituent	molecule	product	proton affinity (kcal/mol)
H	NC(=S)NC(=O)O	NC(=[SH+])NC(=O)O	207.9
oxiranyl	O=C(O)NC(=S)NC1CO1	O=C(O)NC(=[SH+])NC1CO1	208.8
aminomethyl	NCNC(=S)NC(=O)O	NCNC(=[SH+])NC(=O)O	211.7
methylthio	CSNC(=S)NC(=O)O	CSNC(=[SH+])NC(=O)O	213.5
4-chlorophenyl	O=C(O)NC(=S)Nc1ccc(Cl)cc1	O=C(O)NC(=[SH+])Nc1ccc(Cl)cc1	214.1
phenyl	O=C(O)NC(=S)Nc1ccccc1	O=C(O)NC(=[SH+])Nc1ccccc1	215.6